Computed forces (kJ/mol/nm, ±9) and positions (nm), a distorted molecule. Atoms in the order of the SMILES, hydrogens last

NCCC(=O)C(=O)CCN

Energy above the relaxed shape: 102.2 kJ/mol

N1: force (19, 8, -2); at (0.2281, 0.1247, 0.2295)
C2: force (-10, 13, 10); at (0.1481, 0.1939, 0.1287)
C3: force (60, 26, -31); at (0.0128, 0.1273, 0.1141)
C4: force (71, 306, 605); at (0.0217, -0.0107, 0.0561)
O5: force (41, 40, -31); at (0.1255, -0.0646, 0.0237)
C6: force (1173, 1853, 449); at (-0.1108, -0.0865, 0.0396)
O7: force (-71, -499, -304); at (-0.2074, -0.0526, 0.1043)
C8: force (-5921, -5142, 2159); at (-0.0992, -0.1837, -0.0673)
C9: force (565, 999, -1091); at (-0.1557, -0.1409, -0.1955)
N10: force (-161, 635, -901); at (-0.0710, -0.0259, -0.2272)
H11: force (-15, -8, -2); at (0.3107, 0.1786, 0.2515)
H12: force (-7, 2, 1); at (0.2600, 0.0365, 0.1916)
H13: force (6, 1, -7); at (0.1964, 0.1984, 0.0306)
H14: force (5, 12, 6); at (0.1327, 0.2964, 0.1623)
H15: force (8, 9, 5); at (-0.0535, 0.1846, 0.0487)
H16: force (3, -13, -4); at (-0.0380, 0.1201, 0.2105)
H17: force (1944, -274, -271); at (-0.0144, -0.2433, -0.0683)
H18: force (2115, 2073, -903); at (-0.1852, -0.2735, -0.0277)
H19: force (26, -58, 132); at (-0.1534, -0.2201, -0.2710)
H20: force (65, -77, 237); at (-0.2584, -0.1054, -0.1878)
H21: force (104, 119, -46); at (-0.1001, 0.0168, -0.3141)
H22: force (-18, -23, -10); at (0.0253, -0.0551, -0.2390)